## Computed enthalpies of homolysis of CSc1cccc(OCC#N)c1 (isolated molecules, 298.15 K, ±0.5 kcal/mol)

| bond | radicals formed | enthalpy of homolysis (kcal/mol) |
| --- | --- | --- |
| C-O | CSc1cccc([O])c1 + [CH2]C#N | 53.9 |
| C-S | [CH3] (methyl radical) + N#CCOc1cccc([S])c1 | 68.0 |
| C-S | C[S] + N#CCOc1c[c]ccc1 | 86.8 |
| C-H | CSc1cccc(O[CH]C#N)c1 + [H] (hydrogen atom) | 88.5 |
| C-H | [CH2]Sc1cccc(OCC#N)c1 + [H] (hydrogen atom) | 93.7 |
| C-O | CSc1c[c]ccc1 + N#CC[O] | 102.5 |
| C-H | CSc1[c]c(OCC#N)ccc1 + [H] (hydrogen atom) | 111.6 |
| C-H | CSc1c[c]cc(OCC#N)c1 + [H] (hydrogen atom) | 112.8 |
| C-C | [CH2]Oc1cccc(SC)c1 + [C]#N | 113.3 |
| C-H | CSc1cc[c]c(OCC#N)c1 + [H] (hydrogen atom) | 113.3 |
| C-H | CSc1[c]ccc(OCC#N)c1 + [H] (hydrogen atom) | 113.6 |